# Computed conformers (gas phase, atoms numbered as in the SMILES, hydrogens last, from a machine-learned potential, ±0.4 kJ/mol)

## C#CC(=C=O)CC#CC

conformer,shape,energy above the lowest (kJ/mol)
1,C2-C3-C6-C7 -65°,0.00
2,C2-C3-C6-C7 -65°,0.01

## O=N[C@H](CCCl)c1ccc(F)cc1

conformer,shape,energy above the lowest (kJ/mol)
1,O1-N2-C3-C4 -112°; N2-C3-C4-C5 -175°; C3-C4-C5-Cl6 -62°; N2-C3-C7-C8 -129°,0.00
2,O1-N2-C3-C4 -124°; N2-C3-C4-C5 66°; C3-C4-C5-Cl6 65°; N2-C3-C7-C8 57°,3.28
3,O1-N2-C3-C4 -115°; N2-C3-C4-C5 -180°; C3-C4-C5-Cl6 -179°; N2-C3-C7-C8 -118°,4.54
4,O1-N2-C3-C4 -120°; N2-C3-C4-C5 68°; C3-C4-C5-Cl6 180°; N2-C3-C7-C8 -119°,5.61
5,O1-N2-C3-C4 -121°; N2-C3-C4-C5 165°; C3-C4-C5-Cl6 72°; N2-C3-C7-C8 61°,11.28